**Proton affinities of O=C(Cc1nc(S(=O)(=O)c2ccnnc2)n[nH]1)c1ncsn1 (calculated, isolated molecules, 298.15 K, ±0.03 eV)**

| ion formed | atom | proton affinity (eV) |
| --- | --- | --- |
| O=C(Cc1nc(S(=O)(=O)c2ccn[nH+]c2)n[nH]1)c1ncsn1 | N | 9.570 |
| O=C(Cc1nc(S(=O)(=O)c2cc[nH+]nc2)n[nH]1)c1ncsn1 | N | 9.489 |
| O=C(Cc1[nH]nc(S(=O)(=O)c2ccnnc2)[nH+]1)c1ncsn1 | N | 9.247 |
| O=C(Cc1nc(S(=O)(=O)c2ccnnc2)n[nH]1)c1nsc[nH+]1 | N | 9.195 |
| O=C(Cc1nc(S(=O)(=O)c2ccnnc2)[nH+][nH]1)c1ncsn1 | N | 8.926 |
| O=C(Cc1nc(S(=O)(=O)c2ccnnc2)n[nH]1)c1ncs[nH+]1 | N | 8.897 |
| O=C(Cc1nc(S(=O)(=[OH+])c2ccnnc2)n[nH]1)c1ncsn1 | O | 8.517 |